# Calculated enthalpies of isomers (isolated molecules, 298.15 K)

## C10H10N2O2 (±3 kJ/mol)

isomer: ΔH relative to the lowest isomer listed (kJ/mol)
Nc1ccc([C@@H]2NC(=O)[C@H]2C=O)cc1: 123.2
N#Cc1ccc([C@@H](O)CC(N)=O)cc1: 34.6
NC(=O)c1c[nH]c2cc(CO)ccc12: 17.7
NCc1ccc2cc(C(N)=O)oc2c1: 50.4
C#CC[C@@H](N)c1ccc([N+](=O)[O-])cc1: 498.0
NC(=O)c1cc2cccc(CO)c2[nH]1: 0.0

## C10H18N2O2S (±1 kJ/mol)

CC(C)N1CC[C@@H](SC/C=N/O)[C@@H]1C=O: 0.0
CC(C)N1CC[C@@H](SC/C=N\O)[C@@H]1C=O: 2.8
CC(C)N1CC[C@@H](SC/C=N/O)[C@H]1C=O: 5.7
CC(C)N1CC[C@@H](SC/C=N\O)[C@H]1C=O: 7.6

## C10H12O3 (±1 kJ/mol)

O=C[C@@H](O)[C@@H](O)Cc1ccccc1: 2.2
O=C[C@@H](O)[C@H](O)Cc1ccccc1: 0.0

## C3H4O3 (±0.7 kJ/mol)

O=C/C=C\OO: 4.8
O=C/C=C/OO: 0.0